Computed bond strengths (isolated molecules, 298.15 K, ±2 kJ/mol):

N#CCC1=NOCC1

| bond | radicals formed | bond dissociation enthalpy (kJ/mol) |
| --- | --- | --- |
| C-H | N#C[CH]C1=NOCC1 + [H] | 337 |
| C-H | N#CCC1=NOC[CH]1 + [H] | 348 |
| C-H | N#CCC1=NO[CH]C1 + [H] | 392 |
| C-C | [CH2]C#N + [C]1=NOCC1 | 406 |
| C-C | [C]#N + [CH2]C1=NOCC1 | 437 |

CC(=O)C1CCC(=O)C(C)C1

| bond | radicals formed | bond dissociation enthalpy (kJ/mol) |
| --- | --- | --- |
| C-C | C[C]=O + CC1C[CH]CCC1=O | 342 |
| C-C | CC(=O)C1C[CH]C(=O)CC1 + [CH3] | 346 |
| C-C | [CH3] + CC1CC([C]=O)CCC1=O | 351 |
| C-H | C[C]1CC(C(C)=O)CCC1=O + [H] | 366 |
| C-H | CC(=O)[C]1CCC(=O)C(C)C1 + [H] | 373 |
| C-H | CC(=O)C1C[CH]C(=O)C(C)C1 + [H] | 386 |
| C-H | [CH2]C(=O)C1CCC(=O)C(C)C1 + [H] | 402 |
| C-H | CC(=O)C1[CH]CC(=O)C(C)C1 + [H] | 410 |
| C-H | CC(=O)C1[CH]C(C)C(=O)CC1 + [H] | 411 |
| C-H | [CH2]C1CC(C(C)=O)CCC1=O + [H] | 428 |